Conformers of CC(=O)CC(=O)O[C@H](C)CC#N, calculated (isolated molecules, atoms numbered as in the SMILES, hydrogens last, from a machine-learned potential, ±0.4 kJ/mol)

conformer	shape	relative energy (kJ/mol)
1	C1-C2-C4-C5 179°; C2-C4-C5-O6 -97°; C4-C5-O7-C8 -172°; C5-O7-C8-C9 -162°; O7-C8-C10-C11 180°	0.0
2	C1-C2-C4-C5 176°; C2-C4-C5-O6 100°; C4-C5-O7-C8 174°; C5-O7-C8-C9 -158°; O7-C8-C10-C11 60°	1.6
3	C1-C2-C4-C5 64°; C2-C4-C5-O6 -142°; C4-C5-O7-C8 179°; C5-O7-C8-C9 -88°; O7-C8-C10-C11 -62°	3.9
4	C1-C2-C4-C5 -70°; C2-C4-C5-O6 5°; C4-C5-O7-C8 180°; C5-O7-C8-C9 -162°; O7-C8-C10-C11 59°	4.0
5	C1-C2-C4-C5 67°; C2-C4-C5-O6 3°; C4-C5-O7-C8 -179°; C5-O7-C8-C9 -160°; O7-C8-C10-C11 60°	5.3